**Calculated conformers of CCO[C@@H]1CC[C@H](Nc2ccc3ncccc3n2)C1 (gas phase, atoms numbered as in the SMILES, hydrogens last, machine-learned potential, ±0.1 kcal/mol)**

conformer  shape                                                                                                     energy above the lowest (kcal/mol)
1          C1-C2-O3-C4 -180°; C2-O3-C4-C5 -77°; C6-C7-N8-C9 72°; C7-N8-C9-C10 -170°; hydrogen bond N8-H···O3 2.14 Å  0.00
2          C1-C2-O3-C4 176°; C2-O3-C4-C5 -177°; C6-C7-N8-C9 174°; C7-N8-C9-C10 166°                                  0.43
3          C1-C2-O3-C4 -178°; C2-O3-C4-C5 -80°; C6-C7-N8-C9 75°; C7-N8-C9-C10 -172°                                  2.43
4          C1-C2-O3-C4 178°; C2-O3-C4-C5 -171°; C6-C7-N8-C9 171°; C7-N8-C9-C10 172°                                  2.46
5          C1-C2-O3-C4 175°; C2-O3-C4-C5 -173°; C6-C7-N8-C9 77°; C7-N8-C9-C10 173°                                   3.63